Enthalpies of isomers (calculated, isolated molecules, 298.15 K)

C7H10O3S (±0.9 kJ/mol):

| isomer | ΔH relative to the lowest isomer listed (kJ/mol) |
| --- | --- |
| C=CO[C@@H](S)/C=C/CC(=O)O | 0 |
| C=CO[C@@H](S)/C=C\CC(=O)O | 5 |

C10H10F2O2 (±3 kJ/mol):

| isomer | ΔH relative to the lowest isomer listed (kJ/mol) |
| --- | --- |
| O=C(Cc1ccc(F)cc1)C[C@@H](O)F | 0 |
| COc1ccc([C@@H]2O[C@H]2C(F)F)cc1 | 159 |

C3H6OS (±0.6 kJ/mol):

| isomer | ΔH relative to the lowest isomer listed (kJ/mol) |
| --- | --- |
| OC/C=C/S | 0 |
| OC/C=C\S | 1 |

C17H27N3O2S (±1.4 kJ/mol):

| isomer | ΔH relative to the lowest isomer listed (kJ/mol) |
| --- | --- |
| COc1cncc(CO)c1N(C)[C@@H]1CCCCS[C@@H]2CNC[C@@H]12 | 0 |
| COc1cncc(CO)c1N(C)[C@@H]1CCCCS[C@H]2CNC[C@@H]21 | 8 |
| COc1cncc(CO)c1N(C)[C@@H]1CCCCS[C@H]2CNC[C@H]21 | 12 |
| COc1cncc(CO)c1N(C)[C@@H]1CCCCS[C@@H]2CNC[C@H]12 | 27 |

C9H14O2S (±0.9 kJ/mol):

| isomer | ΔH relative to the lowest isomer listed (kJ/mol) |
| --- | --- |
| CC(=O)[C@@]12CCCC[C@@H]1SCO2 | 0 |
| CC(=O)[C@@]12CCCC[C@H]1SCO2 | 22 |

C10H13NO2 (±1 kJ/mol):

| isomer | ΔH relative to the lowest isomer listed (kJ/mol) |
| --- | --- |
| Cc1ccc(C/C(CO)=N\O)cc1 | 0 |
| Cc1ccc(C/C(CO)=N/O)cc1 | 1 |